## Electron affinities of radicals (calculated, gas phase, 298.15 K, machine-learned potential, ±1.9 kJ/mol)

radical,anion,electron affinity (kJ/mol)
[CH2]C(=O)C1CSCS1,[CH2-]C(=O)C1CSCS1,217
CC(=O)[C]1CSCS1,CC(=O)[C-]1CSCS1,188
[CH2]C(=O)OC1CSCS1,[CH2-]C(=O)OC1CSCS1,210